Calculated geometry (isolated molecules, Å, at the energy minimum)

24
C11H10N2O
O -2.0281 -2.5124 -0.8480
N -0.0009 0.1526 0.4735
C 2.4215 2.4858 0.2825
C -3.3563 -2.4697 -1.1210
H -2.7823 0.5531 -0.0041
H 2.6490 4.1465 -0.9902
C 1.2677 0.3663 0.8164
C 0.6648 -2.0578 -0.1332
H 2.7560 -2.4407 0.1886
H 2.2287 1.6200 2.2178
H 0.7162 2.2795 1.5575
C -0.3017 -1.0650 -0.0013
C 2.0443 3.6476 -0.2470
C 1.9498 -1.7214 0.2572
C -3.8693 -1.2475 -0.8287
H -3.7835 -3.3734 -1.5137
H 0.4204 -3.0353 -0.5179
N 2.2703 -0.5188 0.7344
H 3.3453 2.0167 -0.0353
C 1.6277 1.7384 1.3146
C -1.6888 -1.2817 -0.3687
H -4.8929 -0.9423 -0.9493
C -2.7802 -0.4687 -0.3367
H 1.1221 4.1280 0.0525

Structure: C=CCc1nccc(-c2ccco2)n1

18
C8H7N3
N 0.4562 -1.4457 -0.5325
H 1.9000 -0.7127 1.4931
C -0.2248 0.7572 -1.9532
C -0.0100 -1.5756 -1.7712
C 1.0448 -0.0496 1.3579
H -0.0918 -2.5842 -2.1544
H -1.3749 0.1207 3.8600
C -0.0431 -0.4240 2.3243
C -0.5906 0.4305 3.1852
N -0.8650 2.8918 -3.2935
H -0.2652 1.4610 3.2353
N 0.2390 0.9197 -0.7112
H 1.3554 0.9798 1.5186
C -0.5750 1.9557 -2.6789
C 0.5604 -0.1972 -0.0549
H -0.3872 -1.4506 2.2793
C -0.3755 -0.4856 -2.5495
H -0.7526 -0.5912 -3.5542

Structure: C=CCc1nccc(C#N)n1

25
C10H12N2O
H 0.8290 -1.7639 -0.9502
H 0.1689 -3.3955 -1.2990
H -1.0164 2.4712 -2.1730
C -0.1199 1.5386 0.3133
C -1.9466 1.1107 1.5834
H -2.9141 1.4354 1.9442
C 0.7515 1.7894 -3.0703
O -0.9080 -3.5270 1.0035
C -1.4127 -0.1068 1.9696
H 1.5681 -1.6301 1.6952
C 0.7133 -2.7848 -0.5860
H 0.2001 -2.1040 2.7484
H 1.8003 1.5482 -2.9588
C 0.0087 -2.7829 0.7406
C -0.1639 -0.4350 1.4540
H 1.6506 2.2174 -0.6457
C 0.0350 2.2413 -2.0431
N 0.4827 0.3850 0.6202
H -1.9401 -0.7747 2.6339
C 0.4887 -1.7535 1.7604
H 0.4247 3.4717 -0.3449
N -1.3119 1.9454 0.7581
C 0.5861 2.4406 -0.6602
H 0.3090 1.6543 -4.0465
H 1.7169 -3.1909 -0.4475

Structure: C=CCc1nccc(CC(C)=O)n1